## Bonds broken and formed, computed (isolated molecules, 298.15 K, bond dissociation enthalpies in kJ/mol, from a machine-learned potential, ±2 kJ/mol)

C=C(C=CC#N)CO + hydrogen peroxide (OO) -> C=C(O)CO + N#CC=CO
Broken: C-C in C=C(C=CC#N)CO 492.7, O-O in hydrogen peroxide (OO) 209.5
Formed: C-O in C=C(O)CO 464.0, C-O in N#CC=CO 483.2
ΔH = 702.2 - 947.2 = -245.0 kJ/mol

C=C(C=CC)CC + hydrogen peroxide (OO) -> methanol (CO) + C=C(C=CC)CO
Broken: C-C in C=C(C=CC)CC 326.0, O-O in hydrogen peroxide (OO) 209.5
Formed: C-O in methanol (CO) 384.1, C-O in C=C(C=CC)CO 343.4
ΔH = 535.5 - 727.5 = -192.0 kJ/mol